One bond to hydrogen stretched or pressed, computed positions (Å) and forces (eV/Å, ±0.009). Atoms in the order of the SMILES, hydrogens last

| molecule | bond | relaxed length (Å) | length (Å) | force on H, away from its neighbour (eV/Å) | energy above the relaxed shape (eV) |
| --- | --- | --- | --- | --- | --- |
| OCC/C=C/C=N\c1ccccc1 | C12–H25 | 1.08 | 0.94 | 6.60 | 0.37 |
| O=C1N[C@@H](c2ccco2)[C@H]1[SiH3] | C6–H14 | 1.07 | 0.94 | 6.83 | 0.39 |

OCC/C=C/C=N\c1ccccc1

| atom | x (Å) | y (Å) | z (Å) | Fx (eV/Å) | Fy (eV/Å) | Fz (eV/Å) |
| --- | --- | --- | --- | --- | --- | --- |
| O1 | 0.51 | 2.94 | 2.14 | -0.01 | 0.02 | -0.01 |
| C2 | 1.91 | 2.89 | 1.95 | 0.02 | -0.02 | 0.02 |
| C3 | 2.31 | 1.93 | 0.83 | 0.01 | 0.00 | 0.00 |
| C4 | 1.94 | 0.52 | 1.17 | 0.01 | 0.02 | -0.01 |
| C5 | 0.96 | -0.17 | 0.59 | 0.00 | -0.01 | 0.00 |
| C6 | 0.64 | -1.53 | 1.02 | 0.00 | -0.02 | 0.01 |
| N7 | -0.26 | -2.30 | 0.55 | 0.01 | 0.01 | 0.00 |
| C8 | -1.06 | -1.85 | -0.52 | -0.01 | 0.01 | 0.04 |
| C9 | -0.64 | -2.05 | -1.83 | 0.01 | -0.02 | -0.02 |
| C10 | -1.46 | -1.66 | -2.89 | -0.05 | 0.02 | 0.00 |
| C11 | -2.70 | -1.07 | -2.64 | 0.15 | -0.08 | -0.01 |
| C12 | -3.12 | -0.88 | -1.33 | 5.66 | -2.66 | -1.15 |
| C13 | -2.31 | -1.28 | -0.27 | 0.11 | -0.05 | -0.09 |
| H14 | 0.19 | 2.05 | 2.24 | 0.00 | -0.02 | 0.01 |
| H15 | 2.22 | 3.90 | 1.70 | 0.00 | 0.01 | 0.00 |
| H16 | 2.42 | 2.60 | 2.88 | -0.02 | 0.00 | -0.02 |
| H17 | 3.38 | 2.01 | 0.67 | -0.01 | 0.00 | 0.00 |
| H18 | 1.80 | 2.24 | -0.09 | 0.00 | 0.00 | -0.01 |
| H19 | 2.50 | 0.06 | 1.98 | 0.00 | 0.00 | 0.00 |
| H20 | 0.38 | 0.26 | -0.21 | -0.01 | 0.00 | -0.01 |
| H21 | 1.24 | -1.93 | 1.84 | 0.00 | 0.01 | 0.00 |
| H22 | 0.32 | -2.51 | -2.02 | -0.01 | 0.01 | 0.01 |
| H23 | -1.13 | -1.81 | -3.91 | 0.01 | 0.00 | -0.02 |
| H24 | -3.33 | -0.77 | -3.47 | -0.01 | 0.01 | 0.00 |
| H25 | -3.96 | -0.49 | -1.16 | -5.87 | 2.75 | 1.23 |
| H26 | -2.63 | -1.14 | 0.75 | -0.02 | 0.01 | 0.02 |

O=C1N[C@@H](c2ccco2)[C@H]1[SiH3]

| atom | x (Å) | y (Å) | z (Å) | Fx (eV/Å) | Fy (eV/Å) | Fz (eV/Å) |
| --- | --- | --- | --- | --- | --- | --- |
| O1 | 1.48 | -2.07 | 2.61 | -0.02 | 0.01 | -0.01 |
| C2 | 0.71 | -1.43 | 1.96 | 0.05 | -0.02 | 0.03 |
| N3 | 0.19 | -0.17 | 2.11 | -0.01 | 0.01 | -0.02 |
| C4 | -0.75 | -0.27 | 0.99 | 0.00 | 0.02 | -0.01 |
| C5 | -0.63 | 0.82 | 0.00 | -0.03 | 0.06 | -0.09 |
| C6 | 0.34 | 1.74 | -0.27 | -5.72 | -0.86 | -3.31 |
| C7 | -0.12 | 2.47 | -1.41 | -0.06 | -0.02 | -0.02 |
| C8 | -1.33 | 1.95 | -1.74 | 0.03 | 0.00 | 0.01 |
| O9 | -1.65 | 0.93 | -0.89 | -0.02 | -0.01 | 0.00 |
| C10 | -0.09 | -1.65 | 0.67 | -0.02 | -0.01 | -0.03 |
| Si11 | 0.95 | -1.78 | -0.90 | 0.01 | -0.02 | 0.01 |
| H12 | 0.20 | 0.46 | 2.90 | 0.00 | 0.01 | 0.01 |
| H13 | -1.79 | -0.38 | 1.30 | -0.01 | 0.00 | 0.00 |
| H14 | 1.15 | 1.85 | 0.20 | 5.85 | 0.83 | 3.43 |
| H15 | 0.37 | 3.29 | -1.91 | -0.01 | -0.02 | 0.01 |
| H16 | -2.04 | 2.16 | -2.51 | -0.02 | 0.00 | -0.02 |
| H17 | -0.77 | -2.50 | 0.74 | 0.01 | 0.01 | 0.00 |
| H18 | 2.13 | -0.89 | -0.79 | 0.00 | 0.00 | 0.00 |
| H19 | 0.14 | -1.38 | -2.06 | 0.00 | 0.00 | 0.00 |
| H20 | 1.40 | -3.17 | -1.06 | -0.01 | 0.01 | 0.00 |